Bond dissociation enthalpies (calculated, gas phase, 298.15 K, machine-learned potential, ±3 kJ/mol):

O=C(CC1CC1)c1ccccc1

bond,radicals formed,bond dissociation enthalpy (kJ/mol)
C-H,O=C(CC1CC1)c1cc[c]cc1 + [H],472
C-H,O=C(CC1CC1)c1c[c]ccc1 + [H],471
C-H,O=C(CC1CC1)c1[c]cccc1 + [H],468
C-H,O=C(CC1[CH]C1)c1ccccc1 + [H],455
C-H,O=C(C[C]1CC1)c1ccccc1 + [H],444
C-C,O=[C]CC1CC1 + [c]1ccccc1,408
C-C,[CH2]C(=O)c1ccccc1 + [CH]1CC1,388
C-H,O=C([CH]C1CC1)c1ccccc1 + [H],368
C-C,O=[C]c1ccccc1 + [CH2]C1CC1,339

O=C(CCO)c1cccc(Br)c1

bond,radicals formed,bond dissociation enthalpy (kJ/mol)
C-H,O=C(CCO)c1cc[c]c(Br)c1 + [H],478
C-H,O=C(CCO)c1[c]c(Br)ccc1 + [H],473
C-H,O=C(CCO)c1c[c]cc(Br)c1 + [H],473
C-H,O=C(CCO)c1[c]ccc(Br)c1 + [H],471
O-H,[O]CCC(=O)c1cccc(Br)c1 + [H],450
C-C,O=[C]CCO + Brc1c[c]ccc1,413
C-O,[CH2]CC(=O)c1cccc(Br)c1 + [OH],403
C-H,O=C(C[CH]O)c1cccc(Br)c1 + [H],398
C-H,O=C([CH]CO)c1cccc(Br)c1 + [H],393
C-C,O=[C]c1cccc(Br)c1 + [CH2]CO,364
C-C,[CH2]C(=O)c1cccc(Br)c1 + [CH2]O,349
C-Br,O=C(CCO)c1c[c]ccc1 + [Br],342

O=C(CCO)c1cccc([N+](=O)[O-])c1

bond,radicals formed,bond dissociation enthalpy (kJ/mol)
C-H,O=C(CCO)c1cc[c]c([N+](=O)[O-])c1 + [H],485
C-H,O=C(CCO)c1[c]c([N+](=O)[O-])ccc1 + [H],480
C-H,O=C(CCO)c1c[c]cc([N+](=O)[O-])c1 + [H],475
C-H,O=C(CCO)c1[c]ccc([N+](=O)[O-])c1 + [H],474
O-H,[O]CCC(=O)c1cccc([N+](=O)[O-])c1 + [H],450
C-C,O=[C]CCO + O=[N+]([O-])c1c[c]ccc1,414
C-O,[CH2]CC(=O)c1cccc([N+](=O)[O-])c1 + [OH],402
C-H,O=C(C[CH]O)c1cccc([N+](=O)[O-])c1 + [H],399
C-H,O=C([CH]CO)c1cccc([N+](=O)[O-])c1 + [H],393
C-C,O=[C]c1cccc([N+](=O)[O-])c1 + [CH2]CO,367
C-C,[CH2]C(=O)c1cccc([N+](=O)[O-])c1 + [CH2]O,348
C-N,O=C(CCO)c1c[c]ccc1 + O=[N+][O-],304

O=C(CCc1ccccc1)c1cccc(CO)c1

bond,radicals formed,bond dissociation enthalpy (kJ/mol)
C-H,O=C(CCc1ccccc1)c1[c]ccc(CO)c1 + [H],475
C-H,O=C(CCc1[c]cccc1)c1cccc(CO)c1 + [H],474
C-H,O=C(CCc1ccccc1)c1cc[c]c(CO)c1 + [H],473
C-H,O=C(CCc1c[c]ccc1)c1cccc(CO)c1 + [H],472
C-H,O=C(CCc1cc[c]cc1)c1cccc(CO)c1 + [H],472
C-H,O=C(CCc1ccccc1)c1c[c]cc(CO)c1 + [H],471
C-H,O=C(CCc1ccccc1)c1[c]c(CO)ccc1 + [H],465
O-H,[O]Cc1cccc(C(=O)CCc2ccccc2)c1 + [H],444
C-C,[CH2]CC(=O)c1cccc(CO)c1 + [c]1ccccc1,438
C-C,O=C(CCc1ccccc1)c1c[c]ccc1 + [CH2]O,422
C-C,O=[C]CCc1ccccc1 + OCc1c[c]ccc1,417
C-H,O=C([CH]Cc1ccccc1)c1cccc(CO)c1 + [H],391
C-H,O=C(C[CH]c1ccccc1)c1cccc(CO)c1 + [H],372
C-C,O=[C]c1cccc(CO)c1 + [CH2]Cc1ccccc1,363
C-O,[CH2]c1cccc(C(=O)CCc2ccccc2)c1 + [OH],349
C-H,O=C(CCc1ccccc1)c1cccc([CH]O)c1 + [H],347
C-C,[CH2]C(=O)c1cccc(CO)c1 + [CH2]c1ccccc1,310

O=C(CCc1ccccc1)c1cccc(Cl)c1

bond,radicals formed,bond dissociation enthalpy (kJ/mol)
C-H,O=C(CCc1ccccc1)c1cc[c]c(Cl)c1 + [H],479
C-H,O=C(CCc1cc[c]cc1)c1cccc(Cl)c1 + [H],473
C-H,O=C(CCc1ccccc1)c1c[c]cc(Cl)c1 + [H],472
C-H,O=C(CCc1ccccc1)c1[c]c(Cl)ccc1 + [H],472
C-H,O=C(CCc1c[c]ccc1)c1cccc(Cl)c1 + [H],471
C-H,O=C(CCc1ccccc1)c1[c]ccc(Cl)c1 + [H],471
C-H,O=C(CCc1[c]cccc1)c1cccc(Cl)c1 + [H],470
C-C,[CH2]CC(=O)c1cccc(Cl)c1 + [c]1ccccc1,432
C-C,O=[C]CCc1ccccc1 + Clc1c[c]ccc1,410
C-Cl,O=C(CCc1ccccc1)c1c[c]ccc1 + [Cl],405
C-H,O=C([CH]Cc1ccccc1)c1cccc(Cl)c1 + [H],384
C-H,O=C(C[CH]c1ccccc1)c1cccc(Cl)c1 + [H],370
C-C,O=[C]c1cccc(Cl)c1 + [CH2]Cc1ccccc1,359
C-C,[CH2]C(=O)c1cccc(Cl)c1 + [CH2]c1ccccc1,304

O=C(CCc1ccccc1)c1cccc(F)c1

bond,radicals formed,bond dissociation enthalpy (kJ/mol)
C-F,O=C(CCc1ccccc1)c1c[c]ccc1 + [F],527
C-H,O=C(CCc1ccccc1)c1cc[c]c(F)c1 + [H],483
C-H,O=C(CCc1ccccc1)c1[c]c(F)ccc1 + [H],478
C-H,O=C(CCc1ccccc1)c1c[c]cc(F)c1 + [H],473
C-H,O=C(CCc1cc[c]cc1)c1cccc(F)c1 + [H],473
C-H,O=C(CCc1ccccc1)c1[c]ccc(F)c1 + [H],472
C-H,O=C(CCc1c[c]ccc1)c1cccc(F)c1 + [H],470
C-H,O=C(CCc1[c]cccc1)c1cccc(F)c1 + [H],469
C-C,[CH2]CC(=O)c1cccc(F)c1 + [c]1ccccc1,431
C-C,O=[C]CCc1ccccc1 + Fc1c[c]ccc1,409
C-H,O=C([CH]Cc1ccccc1)c1cccc(F)c1 + [H],383
C-H,O=C(C[CH]c1ccccc1)c1cccc(F)c1 + [H],369
C-C,O=[C]c1cccc(F)c1 + [CH2]Cc1ccccc1,357
C-C,[CH2]C(=O)c1cccc(F)c1 + [CH2]c1ccccc1,303